**Computed enthalpies of isomers (gas phase, 298.15 K)**

C6H10FN (±0.008 eV)

isomer	enthalpy above the lowest of these (eV)
C=CC/C=N/CCF	0.000
C=CC/C=N\CCF	0.136

C9H14O2 (±0.009 eV)

isomer	enthalpy above the lowest of these (eV)
C=CCCO/C=C\CC(C)=O	0.000
C=CCCO/C=C/CC(C)=O	0.028

C8H12FN7O6S (±0.014 eV)

isomer	enthalpy above the lowest of these (eV)
NS(=O)(=O)[C@]1([N+](=O)[O-])C[C@@H](O)NC[C@]1(F)C(=O)Cc1nn[nH]n1	0.000
NS(=O)(=O)[C@]1([N+](=O)[O-])C[C@@H](O)NC[C@@]1(F)C(=O)Cc1nn[nH]n1	0.066
NS(=O)(=O)[C@]1([N+](=O)[O-])C[C@H](O)NC[C@]1(F)C(=O)Cc1nn[nH]n1	0.136
NS(=O)(=O)[C@]1([N+](=O)[O-])C[C@H](O)NC[C@@]1(F)C(=O)Cc1nn[nH]n1	0.208

C5H12O3 (±0.008 eV)

isomer	enthalpy above the lowest of these (eV)
CC[C@H](O)[C@@H](O)CO	0.000
CC[C@H](O)[C@H](O)CO	0.042

C8H14N2 (±0.02 eV)

isomer	enthalpy above the lowest of these (eV)
CC(C)(C)N1C=CNC=C1	0.000
CN(C)[C@@H]1C=C[C@@H](N)C=C1	0.209

C8H14O2Si (±0.02 eV)

isomer	enthalpy above the lowest of these (eV)
C[Si](C)(C)/C=C/C=C/C(=O)O	0.000
C[Si](C)(C)CC=C=CC(=O)O	0.627
CC(=O)OC=C=C[Si](C)(C)C	1.089
O=C(/C=C/C1CCC1)OC[SiH3]	2.272
C=CO[C@H]([SiH3])/C=C/CC(C)=O	2.775
O=C([SiH3])/C=C/[C@H](O)C1CCC1	2.901

C12H15BrN4O3 (±0.04 eV)

isomer	enthalpy above the lowest of these (eV)
O=C(O)[C@H]1CCC[C@H](C(=O)Nc2ncnnc2Br)CC1	0.000
COC(=O)c1nn[nH]c1[C@](O)(c1c[nH]cc1Br)C(C)C	0.784

C9H16N2O3 (±0.01 eV)

isomer	enthalpy above the lowest of these (eV)
CC(=O)NCC(=O)O/N=C/C(C)(C)C	0.000
CC(=O)NCC(=O)O/N=C\C(C)(C)C	0.128